## Computed conformers (gas phase, atoms numbered as in the SMILES, hydrogens last, from a machine-learned potential, ±0.4 kJ/mol)

### O=S(=O)(N[C@H]1CCC[C@@H]2NCC[C@@H]21)c1cnc[nH]1

conformer	shape	ΔE (kJ/mol)
1	O1-S2-N4-C5 -33°; S2-N4-C5-C6 91°; O1-S2-C14-C15 19°; N4 on C5 equatorial; N10 on C9 axial; C12 on C13 equatorial	0.0
2	O1-S2-N4-C5 175°; S2-N4-C5-C6 97°; O1-S2-C14-C15 -38°; N4 on C5 equatorial; N10 on C9 axial; C12 on C13 equatorial	0.9
3	O1-S2-N4-C5 -177°; S2-N4-C5-C6 98°; O1-S2-C14-C15 36°; N4 on C5 equatorial; N10 on C9 axial; C12 on C13 equatorial	1.5
4	O1-S2-N4-C5 34°; S2-N4-C5-C6 118°; O1-S2-C14-C15 -17°; N4 on C5 equatorial; N10 on C9 axial; C12 on C13 equatorial	4.5
5	O1-S2-N4-C5 170°; S2-N4-C5-C6 132°; O1-S2-C14-C15 160°; N4 on C5 axial; N10 on C9 equatorial; C12 on C13 axial	7.1

### O=S(=O)(NC1CCCCC1)[C@H]1CC[C@H](CO)N1

conformer	shape	ΔE (kJ/mol)
1	O1-S2-N4-C5 1°; S2-N4-C5-C6 83°; O1-S2-C11-C12 -54°; C13-C14-C15-O16 -59°; C14-C15-O16-H38 -47°; N4 on C5 equatorial; hydrogen bond O16-H···N17 2.27 Å	0.0
2	O1-S2-N4-C5 134°; S2-N4-C5-C6 159°; O1-S2-C11-C12 69°; C13-C14-C15-O16 -60°; C14-C15-O16-H38 -47°; N4 on C5 equatorial; hydrogen bond O16-H···N17 2.27 Å	1.2
3	O1-S2-N4-C5 -151°; S2-N4-C5-C6 -154°; O1-S2-C11-C12 -36°; C13-C14-C15-O16 -60°; C14-C15-O16-H38 -47°; N4 on C5 axial; hydrogen bond O16-H···N17 2.26 Å	2.9
4	O1-S2-N4-C5 19°; S2-N4-C5-C6 145°; O1-S2-C11-C12 -173°; C13-C14-C15-O16 -176°; C14-C15-O16-H38 175°; N4 on C5 equatorial	13.4
5	O1-S2-N4-C5 123°; S2-N4-C5-C6 80°; O1-S2-C11-C12 56°; C13-C14-C15-O16 69°; C14-C15-O16-H38 -70°; N4 on C5 equatorial	18.4

### O=S(=O)(NC1CCCCC1)[C@H]1CC[C@@H](CO)N1

conformer	shape	ΔE (kJ/mol)
1	O1-S2-N4-C5 -28°; S2-N4-C5-C6 -162°; O1-S2-C11-C12 67°; C13-C14-C15-O16 58°; C14-C15-O16-H38 168°; N4 on C5 equatorial; hydrogen bond N4-H···O16 2.03 Å	0.0
2	O1-S2-N4-C5 -22°; S2-N4-C5-C6 -151°; O1-S2-C11-C12 -160°; C13-C14-C15-O16 174°; C14-C15-O16-H38 -127°; N4 on C5 axial	0.7
3	O1-S2-N4-C5 -19°; S2-N4-C5-C6 -150°; O1-S2-C11-C12 -74°; C13-C14-C15-O16 -61°; C14-C15-O16-H38 -71°; N4 on C5 equatorial	11.7
4	O1-S2-N4-C5 144°; S2-N4-C5-C6 152°; O1-S2-C11-C12 166°; C13-C14-C15-O16 57°; C14-C15-O16-H38 168°; N4 on C5 equatorial	13.9
5	O1-S2-N4-C5 -9°; S2-N4-C5-C6 -73°; O1-S2-C11-C12 173°; C13-C14-C15-O16 -179°; C14-C15-O16-H38 -43°; N4 on C5 axial	14.0

### O=S(=O)(NC1CCCCC1)C1CCCCC1

conformer	shape	ΔE (kJ/mol)
1	O1-S2-N4-C5 -114°; S2-N4-C5-C6 151°; O1-S2-C11-C12 -176°; N4 on C5 equatorial; S2 on C11 axial	0.0
2	O1-S2-N4-C5 -154°; S2-N4-C5-C6 -152°; O1-S2-C11-C12 -48°	4.4
3	O1-S2-N4-C5 -133°; S2-N4-C5-C6 -157°; O1-S2-C11-C12 -172°	5.2
4	O1-S2-N4-C5 6°; S2-N4-C5-C6 158°; O1-S2-C11-C12 68°	7.3
5	O1-S2-N4-C5 8°; S2-N4-C5-C6 -85°; O1-S2-C11-C12 -179°	8.1

### O=S(=O)(NC1CCCCC1)[C@H]1CCCN1

conformer	shape	ΔE (kJ/mol)
1	O1-S2-N4-C5 -3°; S2-N4-C5-C6 -154°; O1-S2-C11-C12 72°; N4 on C5 equatorial	0.0
2	O1-S2-N4-C5 -179°; S2-N4-C5-C6 -125°; O1-S2-C11-C12 -72°; N4 on C5 equatorial	4.7
3	O1-S2-N4-C5 177°; S2-N4-C5-C6 -102°; O1-S2-C11-C12 -71°; N4 on C5 equatorial	5.3
4	O1-S2-N4-C5 11°; S2-N4-C5-C6 -84°; O1-S2-C11-C12 169°; N4 on C5 equatorial	14.8
5	O1-S2-N4-C5 136°; S2-N4-C5-C6 -82°; O1-S2-C11-C12 166°; N4 on C5 equatorial	14.9

### O=S(=O)(NC1CCCCC1)[C@H]1NCC[C@H]2CSCCN[C@H]21

conformer	shape	ΔE (kJ/mol)
1	O1-S2-N4-C5 -89°; S2-N4-C5-C6 72°; O1-S2-C11-N12 160°; hydrogen bond N20-H···O1 2.04 Å	0.0
2	O1-S2-N4-C5 31°; S2-N4-C5-C6 136°; O1-S2-C11-N12 52°; N4 on C5 axial; S2 on C11 axial; C16 on C15 axial; N20 on C21 equatorial; hydrogen bond N4-H···N20 2.30 Å	3.4
3	O1-S2-N4-C5 -46°; S2-N4-C5-C6 97°; O1-S2-C11-N12 53°; N4 on C5 axial; S2 on C11 axial; C16 on C15 axial; N20 on C21 equatorial; hydrogen bond N4-H···N20 2.29 Å	3.9
4	O1-S2-N4-C5 -16°; S2-N4-C5-C6 -150°; O1-S2-C11-N12 -75°; hydrogen bond N20-H···O1 1.99 Å	14.8
5	O1-S2-N4-C5 -7°; S2-N4-C5-C6 153°; O1-S2-C11-N12 57°; hydrogen bond N4-H···N20 2.06 Å	17.7